**Computed geometry of N#CC[C@@](N)(C#N)CB(O)O, C5H8BN3O2 (isolated molecules, Å, at the energy minimum)**

19
C5H8BN3O2
H -1.1609 -0.4407 1.1852
H 0.8823 -1.0540 -1.7606
N -3.4075 -1.1534 -0.8876
N 0.1281 -1.1130 -1.0864
N -0.8636 1.7689 -2.6939
O 1.3801 -1.3378 1.4061
H -0.6531 -1.5587 -1.5559
C -2.5722 -0.5702 -0.3418
H 2.4502 0.1084 3.0116
C -0.2403 0.2334 -0.6404
B 1.4897 0.0123 1.3368
O 2.1028 0.6976 2.3378
C -1.4554 0.1215 0.2994
H 0.6563 1.8640 0.4493
H 1.7554 1.0165 -0.5967
C 0.9363 0.8651 0.1134
C -0.6066 1.0996 -1.7861
H -1.7729 1.1161 0.6074
H 0.9515 -1.6756 0.6026

Rotational constants (GHz): 1.663, 0.730, 0.605